Geometry, calculated (gas phase, Å, at the energy minimum):

C#CCC(=O)/N=C/[Si](C)(C)C, C8H13NOSi

24
C#CCC(=O)/N=C/[Si](C)(C)C
H -0.360 0.028 2.475
H -3.026 0.871 -1.513
H -2.060 0.466 2.680
H -3.826 0.944 0.055
N 1.100 0.923 -0.142
C 3.210 -1.051 -0.460
C -1.893 -1.703 0.163
C 2.237 1.176 -0.928
H -1.083 -2.304 0.577
H 2.796 -3.279 -0.442
H -2.668 2.194 -0.402
H -2.805 -1.947 0.709
Si -1.512 0.118 0.301
H -2.038 -2.002 -0.876
C 3.462 0.386 -0.494
C 2.982 -2.234 -0.452
C 0.056 0.438 -0.704
H -0.892 1.667 2.116
O 2.269 2.005 -1.802
C -2.883 1.127 -0.462
C -1.177 0.617 2.058
H 0.097 0.205 -1.777
H 3.742 0.731 0.503
H 4.269 0.624 -1.183

Rotational constants (GHz): 1.385, 0.531, 0.449

C#CCC(=O)/N=C\[Si](C)(C)C, C8H13NOSi

24
C#CCC(=O)/N=C\[Si](C)(C)C
C 1.374 2.091 1.707
H -1.041 -3.009 -1.529
C -0.312 0.285 2.105
H 0.007 -0.683 -3.398
Si -0.476 -0.672 -0.974
H 0.099 0.955 -2.755
H 1.562 0.490 3.068
C -1.477 -2.240 -0.890
H 2.275 3.528 0.204
C 1.853 2.850 0.903
H 1.285 -1.491 0.569
H -2.505 -2.077 -1.216
H 1.790 0.008 -0.227
H 0.374 1.713 3.506
H -1.499 -2.613 0.134
C 0.801 1.157 2.669
H -2.187 1.198 -0.431
C -1.391 0.637 0.068
N -1.222 0.958 1.293
H 1.816 -1.516 -1.114
O -0.460 -0.865 2.452
C -0.461 0.020 -2.708
H -1.472 0.213 -3.068
C 1.265 -0.938 -0.369

Rotational constants (GHz): 1.354, 0.698, 0.579

C#CCC(=O)/N=C/c1ccc(N)cc1, C11H10N2O

24
C#CCC(=O)/N=C/c1ccc(N)cc1
C 0.446 -0.824 0.794
C -0.404 0.049 -3.284
C -0.540 0.958 3.957
C 1.205 -0.448 2.908
H 1.071 0.048 4.969
H -0.739 -0.438 -5.229
C 0.152 -0.505 -0.592
O 1.757 -1.501 3.127
C -0.594 -1.239 -2.774
H -2.716 1.582 3.856
N 0.910 0.036 1.623
C 0.336 0.785 -1.104
C 0.854 0.528 4.018
H 0.200 2.059 -2.817
C -1.698 1.285 3.902
H -0.278 1.152 -4.986
H 1.506 1.396 3.908
H 0.694 1.561 -0.443
C -0.319 -1.505 -1.443
N -0.730 0.343 -4.597
H -0.466 -2.506 -1.057
H -0.959 -2.023 -3.423
H 0.251 -1.851 1.116
C 0.062 1.059 -2.428

Rotational constants (GHz): 1.631, 0.294, 0.271

C#CC/C=N\C(=O)CB(O)O, C6H8BNO3

19
C#CC/C=N\C(=O)CB(O)O
C -0.895 -1.653 0.150
C -0.347 -1.720 1.220
O 2.632 0.270 0.426
H -2.453 -2.175 -1.151
N -1.284 0.930 -1.325
H 0.597 2.555 0.193
C -1.999 -0.107 -1.446
H 2.401 0.228 -0.514
H 2.539 0.616 2.796
H -3.006 0.028 -1.831
C 0.057 0.879 -0.929
H -0.515 1.505 1.036
O 0.909 0.462 -1.694
H -0.911 -1.865 -1.935
C -1.576 -1.531 -1.136
H 0.143 -1.775 2.161
B 1.632 0.871 1.112
C 0.366 1.504 0.398
O 1.711 0.977 2.469

Rotational constants (GHz): 1.729, 0.838, 0.704

C#CC/C=N/C(=O)CC1CC1, C9H11NO

22
C#CC/C=N/C(=O)CC1CC1
H -0.472 2.930 -2.506
C -1.229 -4.697 0.167
H 0.738 -3.058 2.132
C 0.904 -1.943 0.335
H 1.755 -3.798 0.893
H -2.048 -5.269 -0.192
C 0.824 -3.252 1.064
C 0.136 2.572 -0.400
H 0.917 -1.980 -0.757
C -1.058 3.480 -0.428
H 1.099 3.024 -0.587
H -0.894 4.531 -0.604
H -0.845 0.997 0.687
H 0.455 1.747 1.570
C 0.153 1.427 0.569
C -0.297 -4.059 0.586
O 1.938 0.425 -0.695
H -1.455 1.663 -1.645
N 0.961 -0.843 0.965
H -1.872 3.254 0.245
C -0.807 2.524 -1.565
C 1.098 0.325 0.166

Rotational constants (GHz): 2.350, 0.434, 0.399